# Bonds broken and formed, computed (isolated molecules, 298.15 K, bond dissociation enthalpies in kJ/mol, ±3 kJ/mol)

CCc1ccc([N+](=O)[O-])cn1 + bromine (BrBr) → CC(Br)c1ccc([N+](=O)[O-])cn1 + hydrogen bromide (Br)
Broken: C-H in CCc1ccc([N+](=O)[O-])cn1 362.4, Br-Br in bromine (BrBr) 192.5
Formed: C-Br in CC(Br)c1ccc([N+](=O)[O-])cn1 236.0, H-Br in hydrogen bromide (Br) 364.7
ΔH = 554.9 - 600.7 = -45.8 kJ/mol

CC(=O)OCNC(=O)c1cccc(C2CC2)c1 + hydrogen bromide (Br) → bromocyclopropane (BrC1CC1) + CC(=O)OCNC(=O)c1ccccc1
Broken: C-C in CC(=O)OCNC(=O)c1cccc(C2CC2)c1 472.4, Br-H in hydrogen bromide (Br) 364.7
Formed: C-Br in bromocyclopropane (BrC1CC1) 324.3, C-H in CC(=O)OCNC(=O)c1ccccc1 472.2
ΔH = 837.1 - 796.5 = 40.6 kJ/mol